# Conformers, computed (isolated molecules, atoms numbered as in the SMILES, hydrogens last, ±0.1 kcal/mol)

## Fc1nnoc1C[C@H]1CCC[C@@H]2OCC[C@H]2OC1

| conformer | shape | energy above the lowest (kcal/mol) |
| --- | --- | --- |
| 1 | O5-C6-C7-C8 -59°; C6-C7-C8-C9 174° | 0.00 |
| 2 | O5-C6-C7-C8 74°; C6-C7-C8-C9 -73° | 0.22 |
| 3 | O5-C6-C7-C8 -92°; C6-C7-C8-C9 -72° | 0.58 |
| 4 | O5-C6-C7-C8 -98°; C6-C7-C8-C9 61° | 0.61 |
| 5 | O5-C6-C7-C8 164°; C6-C7-C8-C9 170° | 0.90 |

## Fc1nnoc1C[C@H]1CCC[C@@H]2OCC[C@@H]2OC1

| conformer | shape | energy above the lowest (kcal/mol) |
| --- | --- | --- |
| 1 | O5-C6-C7-C8 63°; C6-C7-C8-C9 64° | 0.00 |
| 2 | O5-C6-C7-C8 -83°; C6-C7-C8-C9 -58° | 0.34 |
| 3 | O5-C6-C7-C8 -120°; C6-C7-C8-C9 63° | 0.62 |
| 4 | O5-C6-C7-C8 97°; C6-C7-C8-C9 177° | 0.85 |

## C[C@H](C1CCCC1)[C@H]1NCNC[C@H]1CC(=O)c1ccncc1

| conformer | shape | energy above the lowest (kcal/mol) |
| --- | --- | --- |
| 1 | C1-C2-C3-C4 55°; C1-C2-C8-N9 -49°; C12-C13-C14-C15 -64°; C13-C14-C15-O16 -67°; C14-C15-C17-C18 -17°; C2 on C8 equatorial; C14 on C13 axial | 0.00 |
| 2 | C1-C2-C3-C4 56°; C1-C2-C8-N9 -50°; C12-C13-C14-C15 -42°; C13-C14-C15-O16 105°; C14-C15-C17-C18 -10°; C2 on C8 equatorial; C14 on C13 axial | 0.18 |
| 3 | C1-C2-C3-C4 174°; C1-C2-C8-N9 -54°; C12-C13-C14-C15 -136°; C13-C14-C15-O16 11°; C14-C15-C17-C18 -5°; C2 on C8 equatorial; C14 on C13 axial | 0.96 |
| 4 | C1-C2-C3-C4 43°; C1-C2-C8-N9 169°; C12-C13-C14-C15 -142°; C13-C14-C15-O16 14°; C14-C15-C17-C18 175°; C2 on C8 equatorial; C14 on C13 axial | 1.42 |
| 5 | C1-C2-C3-C4 56°; C1-C2-C8-N9 -50°; C12-C13-C14-C15 -70°; C13-C14-C15-O16 -7°; C14-C15-C17-C18 -178°; C2 on C8 equatorial; C14 on C13 axial | 1.51 |

## C[C@H](C1CCCC1)[C@H]1NCNC[C@@H]1CC(=O)c1ccncc1

| conformer | shape | energy above the lowest (kcal/mol) |
| --- | --- | --- |
| 1 | C1-C2-C3-C4 -179°; C1-C2-C8-N9 79°; C12-C13-C14-C15 61°; C13-C14-C15-O16 -102°; C14-C15-C17-C18 -164°; C2 on C8 equatorial; C14 on C13 equatorial | 0.00 |
| 2 | C1-C2-C3-C4 180°; C1-C2-C8-N9 81°; C12-C13-C14-C15 60°; C13-C14-C15-O16 -104°; C14-C15-C17-C18 -165°; C2 on C8 equatorial; C14 on C13 equatorial | 0.27 |
| 3 | C1-C2-C3-C4 64°; C1-C2-C8-N9 57°; C12-C13-C14-C15 -70°; C13-C14-C15-O16 7°; C14-C15-C17-C18 -3°; C2 on C8 equatorial; C14 on C13 equatorial | 1.15 |
| 4 | C1-C2-C3-C4 56°; C1-C2-C8-N9 -165°; C12-C13-C14-C15 81°; C13-C14-C15-O16 3°; C14-C15-C17-C18 0°; C2 on C8 equatorial; C14 on C13 equatorial | 2.74 |
| 5 | C1-C2-C3-C4 56°; C1-C2-C8-N9 54°; C12-C13-C14-C15 -62°; C13-C14-C15-O16 7°; C14-C15-C17-C18 176°; hydrogen bond N11-H···O16 2.25 Å | 5.13 |

## C[C@H](C1CCCC1)[C@@H]1NCNC[C@H]1CC(=O)c1ccncc1

| conformer | shape | energy above the lowest (kcal/mol) |
| --- | --- | --- |
| 1 | C1-C2-C3-C4 179°; C1-C2-C8-N9 66°; C12-C13-C14-C15 -149°; C13-C14-C15-O16 -115°; C14-C15-C17-C18 -169°; C2 on C8 equatorial; C14 on C13 equatorial | 0.00 |
| 2 | C1-C2-C3-C4 80°; C1-C2-C8-N9 68°; C12-C13-C14-C15 -49°; C13-C14-C15-O16 109°; C14-C15-C17-C18 -17°; C2 on C8 equatorial; C14 on C13 equatorial | 2.32 |
| 3 | C1-C2-C3-C4 55°; C1-C2-C8-N9 -143°; C12-C13-C14-C15 -50°; C13-C14-C15-O16 110°; C14-C15-C17-C18 -15°; C2 on C8 equatorial; C14 on C13 equatorial | 2.85 |
| 4 | C1-C2-C3-C4 -48°; C1-C2-C8-N9 66°; C12-C13-C14-C15 -148°; C13-C14-C15-O16 -115°; C14-C15-C17-C18 13°; C2 on C8 equatorial; C14 on C13 equatorial | 2.92 |
| 5 | C1-C2-C3-C4 -39°; C1-C2-C8-N9 67°; C12-C13-C14-C15 72°; C13-C14-C15-O16 -11°; C14-C15-C17-C18 8°; C2 on C8 equatorial; C14 on C13 equatorial | 3.26 |

## C[C@H]1CCCCCC[C@@H]1/C=N/c1ccc(F)c([Si](C)(C)C)c1

| conformer | shape | energy above the lowest (kcal/mol) |
| --- | --- | --- |
| 1 | C8-C9-C10-N11 113°; C10-N11-C12-C13 -136°; C15-C17-Si18-C19 -60° | 0.00 |
| 2 | C8-C9-C10-N11 113°; C10-N11-C12-C13 46°; C15-C17-Si18-C19 179° | 0.18 |
| 3 | C8-C9-C10-N11 114°; C10-N11-C12-C13 -42°; C15-C17-Si18-C19 180° | 0.30 |
| 4 | C8-C9-C10-N11 117°; C10-N11-C12-C13 -47°; C15-C17-Si18-C19 -179° | 1.21 |
| 5 | C8-C9-C10-N11 -108°; C10-N11-C12-C13 -134°; C15-C17-Si18-C19 179° | 1.46 |